Enthalpies of homolysis of CNS(=O)(=O)CN (computed, gas phase, 298.15 K, machine-learned potential, ±0.4 kcal/mol):

bond: radicals formed | enthalpy of homolysis (kcal/mol)
- N-H: CNS(=O)(=O)C[NH] + hydrogen atom, [H] | 102.5
- N-H: C[N]S(=O)(=O)CN + hydrogen atom, [H] | 99.0
- C-H: [CH2]NS(=O)(=O)CN + hydrogen atom, [H] | 95.3
- C-H: CNS(=O)(=O)[CH]N + hydrogen atom, [H] | 90.4
- C-N: [CH2]S(=O)(=O)NC + amino radical, [NH2] | 89.6
- C-N: methyl radical, [CH3] + [NH]S(=O)(=O)CN | 86.8
- N-S: C[NH] + NC[S](=O)=O | 72.0
- C-S: CN[S](=O)=O + [CH2]N | 68.2